Isomers, calculated (gas phase, 298.15 K, ±0.9 kJ/mol)

C11H11F3O:

| isomer | ΔH relative to the lowest isomer listed (kJ/mol) |
| --- | --- |
| C/C(=C\OC(F)(F)F)c1ccc(C)cc1 | 0 |
| C/C(=C/OC(F)(F)F)c1ccc(C)cc1 | 5 |

C7H14F2NOP:

| isomer | ΔH relative to the lowest isomer listed (kJ/mol) |
| --- | --- |
| CCOC(F)(F)C[P@@](C)[C@@H]1CN1 | 0 |
| CCOC(F)(F)C[P@@](C)[C@H]1CN1 | 4 |

C5H7NO4:

| isomer | ΔH relative to the lowest isomer listed (kJ/mol) |
| --- | --- |
| COC(=O)[C@@H]1NC(=O)[C@@H]1O | 0 |
| COC(=O)[C@@H]1NC(=O)[C@H]1O | 5 |

C7H13NO2S:

| isomer | ΔH relative to the lowest isomer listed (kJ/mol) |
| --- | --- |
| C=CC/C(CS(C)(=O)=O)=N\C | 0 |
| C=CC/C(CS(C)(=O)=O)=N/C | 8 |